**Electron affinities of radicals (computed, gas phase, 298.15 K, ±3 kJ/mol)**

radical	anion	electron affinity (kJ/mol)
Cc1nc2ccc(C[NH])cc2[nH]1	Cc1nc2ccc(C[NH-])cc2[nH]1	99
[CH2]C(=O)Nc1cc(C(=O)CC2(C=O)CCCC2)c2ccncc2c1	[CH2-]C(=O)Nc1cc(C(=O)CC2(C=O)CCCC2)c2ccncc2c1	247
CC(=O)Nc1cc(C(=O)[CH]C2(C=O)CCCC2)c2ccncc2c1	CC(=O)Nc1cc(C(=O)[CH-]C2(C=O)CCCC2)c2ccncc2c1	267
CC1=Nc2ccc(CN)cc2[N]1	Cc1nc2ccc(CN)cc2[n-]1	299
CC(=O)[N]c1cc(C(=O)CC2(C=O)CCCC2)c2ccncc2c1	CC(=O)[N-]c1cc(C(=O)CC2(C=O)CCCC2)c2ccncc2c1	323